## Calculated bonds broken and formed (gas phase, 298.15 K, bond dissociation enthalpies in kcal/mol, ±0.6 kcal/mol)

CS(=O)(=O)c1nc(CN)cs1 + ClCl (chlorine) -> NCl + CS(=O)(=O)c1nc(CCl)cs1; broken N-C in CS(=O)(=O)c1nc(CN)cs1 75.4, Cl-Cl in ClCl (chlorine) 57.8; formed N-Cl in NCl 61.3, C-Cl in CS(=O)(=O)c1nc(CCl)cs1 71.8; ΔH 133.2 - 133.1 = 0.1 kcal/mol

CSc1csc(C(=O)O)n1 + ClCl (chlorine) -> Cl (hydrogen chloride) + O=C(O)c1nc(SCCl)cs1; broken H-C in CSc1csc(C(=O)O)n1 95.2, Cl-Cl in ClCl (chlorine) 57.8; formed H-Cl in Cl (hydrogen chloride) 103.0, C-Cl in O=C(O)c1nc(SCCl)cs1 76.5; ΔH 153.0 - 179.5 = -26.5 kcal/mol